Geometry and vibrations of C[C@@H]1OCNC[C@H]2CCCN[C@@H]21, C9H18N2O, calculated (isolated molecules, Å, at the energy minimum):

Harmonic vibrations (cm^-1): 86, 110, 171, 203, 239, 264, 287, 300, 334, 346, 404, 414, 468, 475, 539, 542, 597, 667, 714, 782, 821, 838, 879, 894, 906, 921, 962, 978, 1014, 1028, 1031, 1080, 1086, 1100, 1136, 1150, 1168, 1189, 1192, 1196, 1213, 1253, 1288, 1295, 1310, 1336, 1346, 1358, 1369, 1378, 1379, 1390, 1392, 1394, 1411, 1418, 1427, 1481, 1488, 1491, 1493, 1498, 1502, 1506, 1512, 1518, 2992, 3004, 3017, 3024, 3029, 3030, 3033, 3044, 3063, 3072, 3074, 3078, 3089, 3115, 3117, 3131, 3482, 3556
Zero-point energy: 723 kJ/mol
Entropy at 298.15 K (vibrations below 60 cm^-1 counted as 60): 419.6 J/(mol K)
Rotational constants (GHz): 1.527, 0.767, 0.608

30
C[C@@H]1OCNC[C@H]2CCCN[C@@H]21
H -2.547 0.665 -0.116
N 0.387 -0.884 -2.314
C 1.777 1.346 1.756
C 0.482 2.146 1.661
H 2.182 1.190 -0.355
C -2.099 -1.357 0.375
O -1.880 -0.191 -1.775
H 2.622 2.016 1.931
H 2.871 -0.115 0.597
N -0.678 1.334 1.304
H -0.247 1.344 -0.704
H 1.718 0.672 2.617
H -1.346 -2.129 0.226
H -1.320 -1.074 -3.455
H -2.171 -1.166 1.446
H 2.092 -1.306 -1.223
C -0.456 0.589 0.061
H 0.592 -0.991 1.038
H 0.683 -2.258 -0.832
H -3.060 -1.743 0.038
C 0.765 -0.337 0.174
C 1.990 0.522 0.493
H 0.270 2.655 2.602
C -1.777 -0.066 -0.361
C 1.015 -1.241 -1.054
H -1.204 -2.134 -2.038
C -1.020 -1.123 -2.411
H 0.630 0.044 -2.631
H -0.855 0.675 2.056
H 0.585 2.917 0.894